Proton affinity by substituent, calculated (isolated molecules, 298.15 K, machine-learned potential, ±0.03 eV):

{"substituent": "cyano", "molecule": "N#CCOC(=O)C(O)Cc1ccccc1", "product": "N#CCOC(=[OH+])C(O)Cc1ccccc1", "proton_affinity_ev": 8.466}
{"substituent": "methylsulfonyl", "molecule": "CS(=O)(=O)COC(=O)C(O)Cc1ccccc1", "product": "CS(=O)(=O)COC(=[OH+])C(O)Cc1ccccc1", "proton_affinity_ev": 8.698}
{"substituent": "carboxy", "molecule": "O=C(O)COC(=O)C(O)Cc1ccccc1", "product": "O=C(O)COC(=[OH+])C(O)Cc1ccccc1", "proton_affinity_ev": 8.875}
{"substituent": "formyl", "molecule": "O=CCOC(=O)C(O)Cc1ccccc1", "product": "O=CCOC(=[OH+])C(O)Cc1ccccc1", "proton_affinity_ev": 8.878}
{"substituent": "methyl", "molecule": "CCOC(=O)C(O)Cc1ccccc1", "product": "CCOC(=[OH+])C(O)Cc1ccccc1", "proton_affinity_ev": 8.967}
{"substituent": "carbamoyl", "molecule": "NC(=O)COC(=O)C(O)Cc1ccccc1", "product": "NC(=O)COC(=[OH+])C(O)Cc1ccccc1", "proton_affinity_ev": 8.967}
{"substituent": "acetoxy", "molecule": "CC(=O)OCOC(=O)C(O)Cc1ccccc1", "product": "CC(=O)OCOC(=[OH+])C(O)Cc1ccccc1", "proton_affinity_ev": 8.981}
{"substituent": "tert-butyl", "molecule": "CC(C)(C)COC(=O)C(O)Cc1ccccc1", "product": "CC(C)(C)COC(=[OH+])C(O)Cc1ccccc1", "proton_affinity_ev": 9.062}